Isomers of C7H13O4PS, computed (gas phase, 298.15 K, machine-learned potential, ±1 kJ/mol):

isomer: enthalpy above the lowest of these (kJ/mol)
CP(C)COC(=O)/C=C/S(C)(=O)=O: 0
CP(C)COC(=O)/C=C\S(C)(=O)=O: 13